# Computed torsional profiles (isolated molecules, the rest relaxed at each angle, atoms numbered as in the SMILES, hydrogens last, ±0.4 kJ/mol)

## CC(=O)CC(=O)Cl

C2-C4-C5-O6 angle (degrees)	relative energy (kJ/mol)
0	0.0
30	2.4
60	4.1
90	2.5
120	0.7
150	4.8
180	9.2
210	4.8
240	0.7
270	2.5
300	4.1
330	2.4

## CN(C)/C=C/C=C=O

C4-C5-C6-C7 angle (degrees)	relative energy (kJ/mol)
0	6.7
30	3.7
60	4.6
90	9.3
120	10.6
150	3.8
180	0.0
210	3.8
240	10.6
270	9.3
300	4.6
330	3.7

## CS[C@@H]1C=COC1

C1-S2-C3-C4 angle (degrees)	relative energy (kJ/mol)
0	15.2
30	6.6
60	0.0
90	12.7
120	23.9
150	17.4
180	6.0
210	8.7
240	14.2
270	11.0
300	8.3
330	13.2

## NCc1ccncn1

N1-C2-C3-C4 angle (degrees)	relative energy (kJ/mol)
0	2.9
30	5.0
60	6.3
90	2.9
120	0.3
150	0.3
180	1.5
210	0.3
240	0.3
270	2.9
300	6.3
330	5.0

## C1=C[C@@H](c2ccncc2)C1

C2-C3-C4-C5 angle (degrees)	relative energy (kJ/mol)
0	1.7
30	0.0
60	1.5
90	6.8
120	6.9
150	4.1
180	1.5
210	0.0
240	1.3
270	6.4
300	6.8
330	4.0